Reaction enthalpies from bond strengths, calculated (gas phase, 298.15 K, bond dissociation enthalpies in kJ/mol, from a machine-learned potential, ±3 kJ/mol):

CC(=O)OCNc1cccc(C(C)(C)C)c1 + chlorine (ClCl) → CC(=O)OCNCl + CC(C)(C)c1cccc(Cl)c1: ΔH 12 kJ/mol
  broken: N-C in CC(=O)OCNc1cccc(C(C)(C)C)c1 435, Cl-Cl in chlorine (ClCl) 242
  formed: N-Cl in CC(=O)OCNCl 259, C-Cl in CC(C)(C)c1cccc(Cl)c1 406